Calculated enthalpies of isomers (isolated molecules, 298.15 K, machine-learned potential, ±0.02 eV)

C6H8N4O4:

isomer	ΔH relative to the lowest isomer listed (eV)
COC(=O)c1nc(N)n(C(=O)OC)n1	0.000
CNc1cnnn1C(=O)O[C@H](O)C=O	1.653
COC(=O)NCc1cc([N+](=O)[O-])n[nH]1	2.930

C20H32N2O2:

isomer	ΔH relative to the lowest isomer listed (eV)
O=C(N[C@H]1OC[C@H]2CCC[C@H]21)N1CC[C@]23CCCC[C@H]2CC[C@H]3C1	0.000
O=C(N[C@H]1OC[C@H]2CCC[C@@H]21)N1CC[C@]23CCCC[C@H]2CC[C@@H]3C1	0.283
O=C(N[C@H]1OC[C@H]2CCC[C@@H]21)N1CC[C@]23CCCC[C@@H]2CC[C@@H]3C1	0.346
O=C(N[C@H]1OC[C@H]2CCC[C@@H]21)N1CC[C@]23CCCC[C@H]2CC[C@H]3C1	0.414